## Conformers, computed (isolated molecules, atoms numbered as in the SMILES, hydrogens last, ±0.1 kcal/mol)

### CSCC(C)(C)c1cccc(O)c1

{"conformer": "1", "shape": "C1-S2-C3-C4 89°; S2-C3-C4-C5 179°; C3-C4-C7-C8 -70°; C10-C11-O12-H28 178°", "relative_energy_kcal_per_mol": 0.00}
{"conformer": "2", "shape": "C1-S2-C3-C4 -87°; S2-C3-C4-C5 -61°; C3-C4-C7-C8 -110°; C10-C11-O12-H28 -1°", "relative_energy_kcal_per_mol": 0.16}
{"conformer": "3", "shape": "C1-S2-C3-C4 -95°; S2-C3-C4-C5 57°; C3-C4-C7-C8 113°; C10-C11-O12-H28 0°", "relative_energy_kcal_per_mol": 1.56}
{"conformer": "4", "shape": "C1-S2-C3-C4 177°; S2-C3-C4-C5 179°; C3-C4-C7-C8 122°; C10-C11-O12-H28 0°", "relative_energy_kcal_per_mol": 1.71}
{"conformer": "5", "shape": "C1-S2-C3-C4 -180°; S2-C3-C4-C5 -64°; C3-C4-C7-C8 57°; C10-C11-O12-H28 0°", "relative_energy_kcal_per_mol": 1.74}

### CSC[C@@](C)([C@@H]1CCC[C@@](C)(C=O)NC[C@@H]1B(O)O)C(C)(C)C

{"conformer": "1", "shape": "C1-S2-C3-C4 171°; S2-C3-C4-C5 -157°; C3-C4-C6-C7 66°; C9-C10-C12-O13 7°; C15-C16-B17-O18 -39°; hydrogen bond O18-H···N14 1.97 Å", "relative_energy_kcal_per_mol": 0.00}
{"conformer": "2", "shape": "C1-S2-C3-C4 105°; S2-C3-C4-C5 -76°; C3-C4-C6-C7 30°; C9-C10-C12-O13 6°; C15-C16-B17-O18 -48°; hydrogen bond O18-H···N14 2.01 Å", "relative_energy_kcal_per_mol": 0.97}
{"conformer": "3", "shape": "C1-S2-C3-C4 -162°; S2-C3-C4-C5 167°; C3-C4-C6-C7 44°; C9-C10-C12-O13 -104°; C15-C16-B17-O18 117°", "relative_energy_kcal_per_mol": 4.99}
{"conformer": "4", "shape": "C1-S2-C3-C4 178°; S2-C3-C4-C5 168°; C3-C4-C6-C7 52°; C9-C10-C12-O13 133°; C15-C16-B17-O18 57°", "relative_energy_kcal_per_mol": 6.86}

### CSC[C@@](C)([C@@H]1CCC[C@@](C)(C=O)NC[C@H]1B(O)O)C(C)(C)C

{"conformer": "1", "shape": "C1-S2-C3-C4 171°; S2-C3-C4-C5 -69°; C3-C4-C6-C7 37°; C9-C10-C12-O13 -28°; C15-C16-B17-O18 72°", "relative_energy_kcal_per_mol": 0.00}
{"conformer": "2", "shape": "C1-S2-C3-C4 177°; S2-C3-C4-C5 29°; C3-C4-C6-C7 42°; C9-C10-C12-O13 132°; C15-C16-B17-O18 72°", "relative_energy_kcal_per_mol": 0.85}
{"conformer": "3", "shape": "C1-S2-C3-C4 -98°; S2-C3-C4-C5 55°; C3-C4-C6-C7 56°; C9-C10-C12-O13 131°; C15-C16-B17-O18 -102°", "relative_energy_kcal_per_mol": 1.98}
{"conformer": "4", "shape": "C1-S2-C3-C4 -170°; S2-C3-C4-C5 -49°; C3-C4-C6-C7 -164°; C9-C10-C12-O13 158°; C15-C16-B17-O18 175°", "relative_energy_kcal_per_mol": 2.41}
{"conformer": "5", "shape": "C1-S2-C3-C4 172°; S2-C3-C4-C5 -71°; C3-C4-C6-C7 39°; C9-C10-C12-O13 138°; C15-C16-B17-O18 -66°", "relative_energy_kcal_per_mol": 2.45}